**Conformers (calculated, gas phase, atoms numbered as in the SMILES, hydrogens last, machine-learned potential, ±0.004 eV)**

C#CCCOC(=S)Cc1ccncc1

conformer  shape                                                                                   energy above the lowest (eV)
1          C2-C3-C4-O5 51°; C3-C4-O5-C6 77°; C4-O5-C6-S7 7°; O5-C6-C8-C9 65°; C6-C8-C9-C10 75°     0.000
2          C2-C3-C4-O5 -64°; C3-C4-O5-C6 174°; C4-O5-C6-S7 4°; O5-C6-C8-C9 76°; C6-C8-C9-C10 96°   0.004
3          C2-C3-C4-O5 -63°; C3-C4-O5-C6 178°; C4-O5-C6-S7 4°; O5-C6-C8-C9 82°; C6-C8-C9-C10 -74°  0.005
4          C2-C3-C4-O5 -63°; C3-C4-O5-C6 167°; C4-O5-C6-S7 5°; O5-C6-C8-C9 63°; C6-C8-C9-C10 81°   0.009
5          C2-C3-C4-O5 178°; C3-C4-O5-C6 179°; C4-O5-C6-S7 1°; O5-C6-C8-C9 77°; C6-C8-C9-C10 -90°  0.018

C#C[C@@H](Cl)CS(C)(=O)=O

conformer  shape                                energy above the lowest (eV)
1          C2-C3-C5-S6 162°; C3-C5-S6-C7 83°    0.000
2          C2-C3-C5-S6 75°; C3-C5-S6-C7 -81°    0.004
3          C2-C3-C5-S6 71°; C3-C5-S6-C7 163°    0.086
4          C2-C3-C5-S6 168°; C3-C5-S6-C7 -157°  0.110
5          C2-C3-C5-S6 81°; C3-C5-S6-C7 77°     0.126